## Computed conformers (isolated molecules, atoms numbered as in the SMILES, hydrogens last, ±0.1 kcal/mol)

### c1ccc2c(c1)CCOCN2

conformer	shape	energy above the lowest (kcal/mol)
1	differs in other angles	0.00
2	differs in other angles	2.09

### O=[N+]([O-])c1ccc([C@H]2CC[C@H]2OC(F)(F)F)cc1

conformer	shape	energy above the lowest (kcal/mol)
1	O1-N2-C4-C5 -2°; C6-C7-C8-C9 164°; C10-C11-O12-C13 -158°; C11-O12-C13-F14 -52°	0.00
2	O1-N2-C4-C5 -179°; C6-C7-C8-C9 -13°; C10-C11-O12-C13 -84°; C11-O12-C13-F14 57°	0.55
3	O1-N2-C4-C5 -180°; C6-C7-C8-C9 -40°; C10-C11-O12-C13 -155°; C11-O12-C13-F14 68°	0.72
4	O1-N2-C4-C5 2°; C6-C7-C8-C9 -154°; C10-C11-O12-C13 -100°; C11-O12-C13-F14 -65°	0.87

### O=[N+]([O-])c1ccc([C@H]2CC[C@@H]2OC(F)(F)F)cc1

conformer	shape	energy above the lowest (kcal/mol)
1	O1-N2-C4-C5 0°; C6-C7-C8-C9 -151°; C10-C11-O12-C13 82°; C11-O12-C13-F14 61°	0.00
2	O1-N2-C4-C5 180°; C6-C7-C8-C9 30°; C10-C11-O12-C13 93°; C11-O12-C13-F14 66°	0.01
3	O1-N2-C4-C5 1°; C6-C7-C8-C9 129°; C10-C11-O12-C13 179°; C11-O12-C13-F14 65°	0.20
4	O1-N2-C4-C5 0°; C6-C7-C8-C9 -142°; C10-C11-O12-C13 -28°; C11-O12-C13-F14 -53°	2.17
5	O1-N2-C4-C5 0°; C6-C7-C8-C9 -140°; C10-C11-O12-C13 -80°; C11-O12-C13-F14 51°	2.18

### OC[C@]12CC[C@H]3CC[C@@]31CCSC2

conformer	shape	energy above the lowest (kcal/mol)
1	H14-O1-C2-C3 11°; O1-C2-C3-C4 177°	0.00
2	H14-O1-C2-C3 -173°; O1-C2-C3-C4 -57°	0.71
3	H14-O1-C2-C3 69°; O1-C2-C3-C4 -67°; C2 on C3 equatorial; C4 on C3 axial; C8 on C9 axial; C6 on C9 equatorial	1.86
4	H14-O1-C2-C3 -180°; O1-C2-C3-C4 61°	2.34
5	H14-O1-C2-C3 -166°; O1-C2-C3-C4 39°; C2 on C3 equatorial; C4 on C3 axial; C8 on C9 axial; C6 on C9 equatorial	3.33

### O=C(Cc1ccccc1)[C@H]1CC[C@H]2CCS[C@H]2C1

conformer	shape	energy above the lowest (kcal/mol)
1	O1-C2-C3-C4 85°; C2-C3-C4-C5 -52°; O1-C2-C10-C11 -104°; C2 on C10 equatorial; C14 on C13 axial; S16 on C17 equatorial	0.00
2	O1-C2-C3-C4 -123°; C2-C3-C4-C5 -101°; O1-C2-C10-C11 -43°	1.76
3	O1-C2-C3-C4 -110°; C2-C3-C4-C5 -118°; O1-C2-C10-C11 -86°	1.83
4	O1-C2-C3-C4 -109°; C2-C3-C4-C5 61°; O1-C2-C10-C11 -76°	1.94
5	O1-C2-C3-C4 -96°; C2-C3-C4-C5 58°; O1-C2-C10-C11 -24°	2.29

### O=C(Cc1ccccc1)[C@H]1CC[C@@H]2CCS[C@@H]2C1

conformer	shape	energy above the lowest (kcal/mol)
1	O1-C2-C3-C4 -117°; C2-C3-C4-C5 -98°; O1-C2-C10-C11 -45°; C2 on C10 equatorial; C14 on C13 equatorial; S16 on C17 axial	0.00
2	O1-C2-C3-C4 -106°; C2-C3-C4-C5 68°; O1-C2-C10-C11 -81°; C2 on C10 equatorial; C14 on C13 equatorial; S16 on C17 axial	0.59
3	O1-C2-C3-C4 -132°; C2-C3-C4-C5 -117°; O1-C2-C10-C11 -118°; C2 on C10 equatorial; C14 on C13 equatorial; S16 on C17 axial	0.91
4	O1-C2-C3-C4 -136°; C2-C3-C4-C5 -118°; O1-C2-C10-C11 -119°; C2 on C10 equatorial; C14 on C13 equatorial; S16 on C17 axial	0.93